Calculated bond strengths (gas phase, 298.15 K, ±0.6 kcal/mol)

CC(NS(=O)(=O)CS(=O)(=O)c1cccnn1)c1ccccc1:

bond,radicals formed,bond dissociation enthalpy (kcal/mol)
C-S,[CH2]S(=O)(=O)NC(C)c1ccccc1 + O=[S](=O)c1cccnn1,73.5
C-S,CC(N[S](=O)=O)c1ccccc1 + [CH2]S(=O)(=O)c1cccnn1,75.0
C-C,[CH3] + O=S(=O)(CS(=O)(=O)c1cccnn1)N[CH]c1ccccc1,75.1
C-S,CC(NS(=O)(=O)C[S](=O)=O)c1ccccc1 + [c]1cccnn1,77.9
N-S,CC([NH])c1ccccc1 + O=[S](=O)CS(=O)(=O)c1cccnn1,80.4
C-N,C[CH]c1ccccc1 + [NH]S(=O)(=O)CS(=O)(=O)c1cccnn1,82.1
C-H,C[C](NS(=O)(=O)CS(=O)(=O)c1cccnn1)c1ccccc1 + [H],85.3
C-C,C[CH]NS(=O)(=O)CS(=O)(=O)c1cccnn1 + [c]1ccccc1,99.5
C-H,[CH2]C(NS(=O)(=O)CS(=O)(=O)c1cccnn1)c1ccccc1 + [H],100.4
C-H,CC(NS(=O)(=O)[CH]S(=O)(=O)c1cccnn1)c1ccccc1 + [H],102.8
N-H,CC([N]S(=O)(=O)CS(=O)(=O)c1cccnn1)c1ccccc1 + [H],105.1
C-H,CC(NS(=O)(=O)CS(=O)(=O)c1cc[c]nn1)c1ccccc1 + [H],109.9
C-H,CC(NS(=O)(=O)CS(=O)(=O)c1cccnn1)c1[c]cccc1 + [H],110.5
C-H,CC(NS(=O)(=O)CS(=O)(=O)c1c[c]cnn1)c1ccccc1 + [H],112.4
C-H,CC(NS(=O)(=O)CS(=O)(=O)c1cccnn1)c1c[c]ccc1 + [H],112.9
C-H,CC(NS(=O)(=O)CS(=O)(=O)c1cccnn1)c1cc[c]cc1 + [H],113.2
C-H,CC(NS(=O)(=O)CS(=O)(=O)c1[c]ccnn1)c1ccccc1 + [H],114.3

C#CC1CCC(C(C)C)C1:

bond,radicals formed,bond dissociation enthalpy (kcal/mol)
C-C,C#CC1C[CH]CC1 + C[CH]C,83.8
C-H,C#C[C]1CCC(C(C)C)C1 + [H],84.0
C-C,C#CC1CCC([CH]C)C1 + [CH3],87.9
C-H,C#CC1CC[C](C(C)C)C1 + [H],95.0
C-H,C#CC1C[CH]C(C(C)C)C1 + [H],96.6
C-H,C#CC1CCC([C](C)C)C1 + [H],97.0
C-H,C#CC1[CH]CC(C(C)C)C1 + [H],97.2
C-H,C#CC1[CH]C(C(C)C)CC1 + [H],97.5
C-H,C#CC1CCC(C([CH2])C)C1 + [H],101.7
C-C,[C]#C + CC(C)C1C[CH]CC1,121.3
C-H,[C]#CC1CCC(C(C)C)C1 + [H],132.9

O=C(CC(F)(F)F)Nc1cccc(Br)c1:

bond,radicals formed,bond dissociation enthalpy (kcal/mol)
C-Br,O=C(CC(F)(F)F)Nc1c[c]ccc1 + [Br],81.8
C-N,O=[C]CC(F)(F)F + [NH]c1cccc(Br)c1,84.9
C-C,O=[C]Nc1cccc(Br)c1 + [CH2]C(F)(F)F,87.5
C-C,[CH2]C(=O)Nc1cccc(Br)c1 + F[C](F)F,94.1
C-H,O=C([CH]C(F)(F)F)Nc1cccc(Br)c1 + [H],99.9
N-H,O=C(CC(F)(F)F)[N]c1cccc(Br)c1 + [H],100.1
C-N,[NH]C(=O)CC(F)(F)F + Brc1c[c]ccc1,111.2
C-H,O=C(CC(F)(F)F)Nc1c[c]cc(Br)c1 + [H],112.9
C-H,O=C(CC(F)(F)F)Nc1[c]ccc(Br)c1 + [H],113.9
C-H,O=C(CC(F)(F)F)Nc1[c]c(Br)ccc1 + [H],114.6
C-H,O=C(CC(F)(F)F)Nc1cc[c]c(Br)c1 + [H],114.9
C-F,O=C(C[C](F)F)Nc1cccc(Br)c1 + [F],126.4

O=C(NCCl)OCBr:

bond,radicals formed,bond dissociation enthalpy (kcal/mol)
C-Br,[CH2]OC(=O)NCCl + [Br],68.4
C-Cl,[CH2]NC(=O)OCBr + [Cl],78.8
C-O,[O]C(=O)NCCl + [CH2]Br,88.4
C-H,O=C(N[CH]Cl)OCBr + [H],96.0
C-N,[NH]C(=O)OCBr + [CH2]Cl,96.6
C-O,O=[C]NCCl + [O]CBr,97.6
C-H,O=C(NCCl)O[CH]Br + [H],101.3
C-N,O=[C]OCBr + [NH]CCl,102.9
N-H,O=C([N]CCl)OCBr + [H],111.4

CC(CN)c1ccc(C(F)(F)F)cc1:

bond,radicals formed,bond dissociation enthalpy (kcal/mol)
C-C,C[CH]c1ccc(C(F)(F)F)cc1 + [CH2]N,69.9
C-C,[CH3] + NC[CH]c1ccc(C(F)(F)F)cc1,78.4
C-N,[CH2]C(C)c1ccc(C(F)(F)F)cc1 + [NH2],86.6
C-H,C[C](CN)c1ccc(C(F)(F)F)cc1 + [H],88.3
C-H,CC([CH]N)c1ccc(C(F)(F)F)cc1 + [H],91.6
N-H,CC(C[NH])c1ccc(C(F)(F)F)cc1 + [H],100.3
C-H,[CH2]C(CN)c1ccc(C(F)(F)F)cc1 + [H],101.5
C-C,C[CH]CN + FC(F)(F)c1cc[c]cc1,103.1
C-C,CC(CN)c1cc[c]cc1 + F[C](F)F,111.1
C-H,CC(CN)c1[c]cc(C(F)(F)F)cc1 + [H],112.5
C-H,CC(CN)c1c[c]c(C(F)(F)F)cc1 + [H],113.9
C-F,CC(CN)c1ccc([C](F)F)cc1 + [F],119.6

C=CC(=O)C=CC(O)C(C)(C)C:

bond,radicals formed,bond dissociation enthalpy (kcal/mol)
C-C,C=CC(=O)C=C[CH]O + C[C](C)C,63.9
C-H,C=CC(=O)C=C[C](O)C(C)(C)C + [H],65.5
C-O,C=CC(=O)C=C[CH]C(C)(C)C + [OH],79.9
C-C,C=CC(=O)C=CC(O)[C](C)C + [CH3],86.7
C-C,[CH]=C + CC(C)(C)C(O)C=C[C]=O,94.6
C-C,C=C[C]=O + [CH]=CC(O)C(C)(C)C,95.8
C-C,[CH]=CC(=O)C=C + CC(C)(C)[CH]O,97.6
C-H,[CH2]C(C)(C)C(O)C=CC(=O)C=C + [H],101.5
C-H,C=CC(=O)C=[C]C(O)C(C)(C)C + [H],105.2
O-H,C=CC(=O)C=CC([O])C(C)(C)C + [H],106.0
C-H,C=CC(=O)[C]=CC(O)C(C)(C)C + [H],106.9
C-H,C=[C]C(=O)C=CC(O)C(C)(C)C + [H],107.3
C-H,[CH]=CC(=O)C=CC(O)C(C)(C)C + [H],110.4

CC(=O)OCCCCCC1CC1:

bond,radicals formed,bond dissociation enthalpy (kcal/mol)
C-C,[CH2]CCCOC(C)=O + [CH2]C1CC1,86.3
C-C,[CH2]CCOC(C)=O + [CH2]CC1CC1,89.3
C-O,CC([O])=O + [CH2]CCCCC1CC1,89.3
C-C,[CH2]OC(C)=O + [CH2]CCCC1CC1,89.5
C-C,[CH2]COC(C)=O + [CH2]CCC1CC1,90.2
C-C,[CH3] + O=[C]OCCCCCC1CC1,93.9
C-H,CC(=O)OCCCC[CH]C1CC1 + [H],97.2
C-H,CC(=O)O[CH]CCCCC1CC1 + [H],98.0
C-C,[CH2]CCCCOC(C)=O + [CH]1CC1,98.4
C-H,CC(=O)OCCC[CH]CC1CC1 + [H],99.1
C-H,[CH2]C(=O)OCCCCCC1CC1 + [H],99.2
C-H,CC(=O)OCC[CH]CCC1CC1 + [H],99.2
C-H,CC(=O)OC[CH]CCCC1CC1 + [H],99.7
C-O,C[C]=O + [O]CCCCCC1CC1,99.9
C-H,CC(=O)OCCCCC[C]1CC1 + [H],106.2
C-H,CC(=O)OCCCCCC1[CH]C1 + [H],108.7

CC(C=O)c1ccc([N+](=O)[O-])cc1:

bond,radicals formed,bond dissociation enthalpy (kcal/mol)
C-C,C[CH]c1ccc([N+](=O)[O-])cc1 + [CH]=O,68.7
C-C,[CH3] + O=C[CH]c1ccc([N+](=O)[O-])cc1,72.7
C-N,CC(C=O)c1cc[c]cc1 + O=[N+][O-],73.4
C-H,C[C](C=O)c1ccc([N+](=O)[O-])cc1 + [H],81.9
C-H,CC([C]=O)c1ccc([N+](=O)[O-])cc1 + [H],90.1
C-C,C[CH]C=O + O=[N+]([O-])c1cc[c]cc1,92.1
C-H,[CH2]C(C=O)c1ccc([N+](=O)[O-])cc1 + [H],102.2
C-H,CC(C=O)c1[c]cc([N+](=O)[O-])cc1 + [H],113.5
C-H,CC(C=O)c1c[c]c([N+](=O)[O-])cc1 + [H],115.6